Reaction energies (computed, gas phase, 298.15 K, ±0.03 eV)

reaction                                                                                                         type                                                          heat of reaction (eV)  Gibbs energy of reaction (eV)
CC#CCC(N)=O + propane (CCC) -> CCCC#CCC(N)=O + methane (C)                                                       reverse of the exchange of groups with methane                -0.120                 -0.022
ethane (CC) + O=COCOCF -> CC(=O)OCOCF + methane (C)                                                              reverse of the exchange of groups with methane                -0.494                 -0.470
C=C(C)CC(C)C(N)=O + acetaldehyde (CC=O) -> C=C(C)CC(CC=O)C(N)=O + methane (C)                                    reverse of the exchange of groups with methane                -0.205                 -0.088
CSN1CC2C=CC1CC2 -> CSN1C=CC=CC1 + ethylene (C=C)                                                                 reverse of the Diels-Alder reaction with ethylene             1.239                  0.618
O=[N+]([O-])c1cc(Cl)c2cccc(Br)c2c1 + hydrogen chloride (Cl) -> O=[N+]([O-])c1ccc2cccc(Br)c2c1 + chlorine (ClCl)  reverse of the chlorination of the aromatic ring              1.197                  1.171
CC(O)COC(=O)NCCc1ccccc1 -> CC(=O)COC(=O)NCCc1ccccc1 + hydrogen ([H][H])                                          reverse of the hydrogenation of the C=O bond                  0.722                  0.294
CS(=O)CC(Cl)(c1ccco1)C1CC1 -> CS(=O)C=C(c1ccco1)C1CC1 + hydrogen chloride (Cl)                                   reverse of the addition of hydrogen chloride to the C=C bond  0.544                  0.053
OCC(=NO)c1cccs1 + hydrogen chloride (Cl) -> ON=C(CCl)c1cccs1 + water (O)                                         reverse of the exchange of chlorine for hydroxyl              -0.192                 -0.207
O=C=CC(Cl)Cl + hydrogen chloride (Cl) -> O=C=CCCl + chlorine (ClCl)                                              reverse of the chlorination of a saturated carbon             1.094                  1.070
C#CCNC(=O)OCC(=O)OCCl + hydrogen chloride (Cl) -> C#CCNC(=O)OCC(=O)OC + chlorine (ClCl)                          reverse of the chlorination of a saturated carbon             1.174                  1.147
C=Cc1cc(C(=O)OC)c(Cl)cn1 + hydrogen chloride (Cl) -> C=Cc1cc(C(=O)OC)ccn1 + chlorine (ClCl)                      reverse of the chlorination of the aromatic ring              1.036                  1.016
CC(C)C(Cl)C(=O)Nc1ccncn1 + hydrogen chloride (Cl) -> CC(C)CC(=O)Nc1ccncn1 + chlorine (ClCl)                      reverse of the chlorination of a saturated carbon             1.264                  1.218